# Electron affinities of radicals, computed (gas phase, 298.15 K, ±3 kJ/mol)

radical: anion, electron affinity (kJ/mol)
- [NH]NC1CCCC(NCc2cccnc2)C1: [NH-]NC1CCCC(NCc2cccnc2)C1, 29.5
- N[N]C1CCCC(NCc2cccnc2)C1: N[N-]C1CCCC(NCc2cccnc2)C1, 81.9
- NC12C[N]CCC1(C(Cl)Oc1ncno1)O2: NC12C[N-]CCC1(C(Cl)Oc1ncno1)O2, 133.2
- NNC1CCCC([N]Cc2cccnc2)C1: NNC1CCCC([N-]Cc2cccnc2)C1, 145.0
- CSN1CCO[C](C#N)C1: CSN1CCO[C-](C#N)C1, 146.4
- [C]#CC(C=C)OC=CCCl: [C-]#CC(C=C)OC=CCCl, 352.4